Calculated geometry and vibrations (isolated molecules, Å, at the energy minimum)

Cc1cc([C@H](S)Oc2nncs2)c(C(C)(C)C)c(NO)c1CF, C15H20FN3O2S2:

43
C15H20FN3O2S2
C -1.05 -2.79 2.82
C -0.92 -1.65 1.85
C 0.08 -1.67 0.89
C 0.26 -0.66 -0.06
C 1.45 -0.90 -0.95
S 1.05 -2.23 -2.12
O 2.54 -1.28 -0.07
C 3.75 -1.23 -0.62
N 4.01 -0.87 -1.84
N 5.36 -0.92 -2.11
C 6.05 -1.32 -1.09
S 5.12 -1.68 0.32
C -0.63 0.44 -0.13
C -0.71 1.50 -1.26
C -0.62 2.94 -0.70
C 0.36 1.42 -2.35
C -2.05 1.30 -1.99
C -1.61 0.47 0.90
N -2.51 1.60 0.98
O -2.09 2.41 2.10
C -1.75 -0.53 1.86
C -2.82 -0.39 2.91
F -4.09 -0.53 2.32
H -0.82 -2.48 3.84
H -0.37 -3.59 2.55
H -2.07 -3.19 2.82
H 0.77 -2.50 0.88
H 1.79 -0.05 -1.50
H 2.13 -2.05 -2.88
H 7.12 -1.42 -1.11
H -0.38 3.62 -1.52
H -1.56 3.26 -0.27
H 0.18 3.02 0.04
H 1.35 1.70 -1.99
H 0.09 2.14 -3.12
H 0.40 0.44 -2.83
H -2.14 2.06 -2.77
H -2.08 0.32 -2.46
H -2.89 1.40 -1.32
H -3.42 1.26 1.28
H -1.76 3.21 1.67
H -2.74 -1.16 3.67
H -2.79 0.59 3.38

Frequencies (harmonic, cm-1): 18, 36, 45, 51, 71, 74, 82, 104, 119, 140, 156, 173, 176, 186, 209, 233, 240, 247, 258, 272, 281, 301, 320, 336, 341, 354, 371, 384, 406, 415, 439, 483, 485, 507, 535, 554, 567, 570, 589, 628, 647, 651, 673, 694, 760, 762, 802, 813, 830, 832, 860, 883, 904, 913, 933, 944, 950, 953, 964, 984, 1006, 1025, 1052, 1057, 1064, 1066, 1078, 1092, 1105, 1191, 1210, 1235, 1245, 1250, 1268, 1276, 1282, 1298, 1307, 1325, 1347, 1388, 1394, 1399, 1411, 1418, 1426, 1430, 1472, 1475, 1485, 1499, 1500, 1503, 1508, 1520, 1527, 1530, 1536, 1540, 1553, 1607, 1653, 2684, 3030, 3032, 3037, 3040, 3098, 3100, 3101, 3105, 3106, 3129, 3131, 3151, 3156, 3159, 3188, 3246, 3266, 3524, 3800
Zero-point energy: 213.2 kcal/mol
Entropy at 298.15 K (vibrations below 60 cm^-1 counted as 60): 674.6 J/(mol K)
Rotational constants (GHz): 0.367, 0.130, 0.114

N#CCCCCCBr, C6H10BrN:

18
C6H10BrN
N 1.74 2.76 1.71
C 0.68 2.29 1.67
C -0.64 1.66 1.62
C -0.54 0.20 1.17
C -0.01 0.05 -0.25
C 0.12 -1.40 -0.66
C 0.60 -1.59 -2.08
Br -0.72 -0.98 -3.38
H -1.26 2.23 0.93
H -1.09 1.73 2.61
H 0.10 -0.35 1.87
H -1.54 -0.24 1.24
H -0.69 0.57 -0.94
H 0.96 0.55 -0.33
H -0.82 -1.93 -0.53
H 0.85 -1.90 -0.01
H 1.50 -1.01 -2.30
H 0.78 -2.63 -2.33

Frequencies (harmonic, cm-1): 31, 64, 80, 141, 183, 210, 259, 366, 374, 438, 571, 591, 748, 802, 845, 889, 912, 995, 1050, 1063, 1091, 1114, 1160, 1195, 1260, 1275, 1306, 1329, 1346, 1368, 1388, 1425, 1481, 1483, 1488, 1495, 1512, 2296, 3020, 3030, 3044, 3061, 3065, 3079, 3097, 3101, 3112, 3166
Zero-point energy: 94.9 kcal/mol
Entropy at 298.15 K (vibrations below 60 cm^-1 counted as 60): 415.1 J/(mol K)
Rotational constants (GHz): 3.159, 0.425, 0.419